Electron affinities of radicals (computed, gas phase, 298.15 K, machine-learned potential, ±0.02 eV)

| radical | anion | electron affinity (eV) |
| --- | --- | --- |
| [CH2]C(=O)OC1CC(=O)N(Cc2ccccc2)C1 | [CH2-]C(=O)OC1CC(=O)N(Cc2ccccc2)C1 | 2.135 |
| O=C([CH]F)CBr | O=C([CH-]F)CBr | 2.216 |
| CC(=O)OC1[CH]C(=O)N(Cc2ccccc2)C1 | CC(=O)OC1[CH-]C(=O)N(Cc2ccccc2)C1 | 2.233 |
| CC[CH]C(=O)C=CCC(C)=O | CC[CH-]C(=O)C=CCC(C)=O | 2.269 |
| [CH2]C(=O)CC=CC(=O)CCC | [CH2-]C(=O)CC=CC(=O)CCC | 2.308 |
| O=C([CH]Br)CF | O=C([CH-]Br)CF | 2.419 |
| CCCC(=O)C=C[CH]C(C)=O | CCCC(=O)C=C[CH-]C(C)=O | 2.497 |
| [C]#Cc1cccc(OC)n1 | [C-]#Cc1cccc(OC)n1 | 3.344 |